# Calculated conformers of CC(=O)c1nc(C)co1 (gas phase, atoms numbered as in the SMILES, hydrogens last, ±0.4 kJ/mol)

conformer: shape, energy above the lowest (kJ/mol)
- 1: C1-C2-C4-N5 0°, 0.00
- 2: C1-C2-C4-N5 -180°, 10.06